# Tautomeric equilibria (computed, gas phase, 298.15 K, ±3 kJ/mol)

{"tautomer_a": "NCc1cccc(C(O)=CC(=O)O)c1", "tautomer_b": "NCc1cccc(C(=O)CC(=O)O)c1", "delta_h_a_to_b_kj_per_mol": 8, "delta_g_a_to_b_kj_per_mol": 5, "b_at_equilibrium": 12}
{"tautomer_a": "NCc1cccc(C(=O)C=C(O)O)c1", "tautomer_b": "NCc1cccc(C(=O)CC(=O)O)c1", "delta_h_a_to_b_kj_per_mol": -19, "delta_g_a_to_b_kj_per_mol": -22, "b_at_equilibrium": ">99"}